Geometry (calculated, isolated molecules, Å, at the energy minimum):

32
C9H20O2Si
H -0.9115 -2.2599 1.5949
O -0.6773 0.7051 1.1171
C -0.9100 1.3510 2.3572
H -0.5841 -3.4432 -2.4775
H -2.9267 -1.8784 -1.3063
H 0.9691 -1.1461 1.7144
C 0.8193 2.8788 -0.1149
H -2.2964 -0.3707 -1.9664
H -1.9651 1.2161 2.5781
C 1.4587 1.8384 0.7469
H 1.6866 -0.5082 -0.7972
C 0.6675 -0.1790 -0.5789
C 0.0735 -2.5980 -2.2692
H 0.4079 0.5562 -1.3464
H -2.6487 -0.4882 -0.2432
H -1.1402 -3.6297 0.5184
H 2.4695 1.6253 0.4001
H 1.5438 2.1938 1.7762
C -2.2638 -1.0357 -1.1020
H -0.2025 3.1501 0.1261
H 1.0789 -2.9895 -2.1069
C 0.6865 0.5181 0.7727
Si -0.5243 -1.6268 -0.7863
H 0.1015 -1.9720 -3.1628
C 1.4219 3.4721 -1.1442
H -0.6968 2.4207 2.3015
H 0.4889 -3.1346 0.9378
H 2.4379 3.2202 -1.4200
H -0.3119 0.9067 3.1519
O 1.3407 -0.2603 1.7509
C -0.5114 -2.7583 0.7101
H 0.9187 4.2258 -1.7323

Structure: C=CC[C@](O)(C[Si](C)(C)C)OC

23
C9H12O2
H -1.5761 -2.1251 1.2501
H 1.1954 -0.2254 3.6420
H -1.0496 1.6580 -2.1420
C -1.0914 1.1817 -3.1243
H -0.3334 1.6393 -3.7685
H -2.0738 1.3389 -3.5590
O -0.9020 -0.2141 -3.0355
C -0.3350 -0.7185 2.2199
H -0.3977 -0.5176 4.3482
C 0.3842 -0.5564 -2.5605
H 1.1592 -0.1099 -3.1932
C 0.2944 -0.2211 1.0087
C 1.2571 0.7240 0.8064
H 1.7473 1.3011 1.5702
O -0.0877 -0.7527 -0.1870
C 1.4776 0.7789 -0.6042
C -1.2626 -1.6836 2.1841
H -0.0650 0.9910 3.4899
C 0.1238 -0.0828 3.4992
H 2.1667 1.4089 -1.1394
H -1.7185 -2.0394 3.0966
H 0.4470 -1.6400 -2.6429
C 0.6400 -0.1352 -1.1586

Structure: C=C(C)c1ccc(COC)o1

15
C4H3F3O4S
H 2.1452 -1.1447 1.2621
O -0.5144 1.2663 -1.3288
C 1.1997 -1.4449 1.7083
H 0.6401 -0.5997 2.1004
S 0.2086 -2.3064 0.4651
H 1.3740 -2.1793 2.4902
O 1.0532 -3.3501 -0.1288
F -2.5061 2.2182 -0.9963
C 0.2718 -0.8953 -0.7398
F -1.0078 3.1816 -2.1939
O -1.1747 0.3995 0.6718
F -0.7736 3.0846 -0.0622
C -1.2134 2.4417 -1.1280
C -0.5706 0.3230 -0.3542
O 0.8680 -0.9945 -1.7659

Structure: C[S@](=O)C(=O)C(=O)OC(F)(F)F

25
C7H13F3O2
H 1.0461 -3.6574 1.1143
C 0.2180 -1.9745 0.0399
H 0.8311 1.4019 -1.9388
F 0.1074 2.7587 2.4129
C -0.1131 1.3773 -1.3928
H 0.9452 -0.0081 0.5494
H -0.9384 1.7127 -2.0243
O 0.0708 2.2626 -0.3149
C 1.3398 -2.6520 0.8163
C -1.1094 2.4575 0.4171
H -1.8726 2.9679 -0.1774
H 1.6000 -2.0946 1.7161
H 0.6908 -2.8935 -1.8558
H 2.2367 -2.7376 0.2000
F -0.2873 4.5136 1.2310
H -1.5164 1.5187 0.7954
O -0.4351 0.0883 -0.9887
C -0.7803 3.3322 1.5997
C -0.1680 -2.7842 -1.1899
C 0.6469 -0.5724 -0.3375
H -0.4995 -3.7825 -0.9059
F -1.8936 3.5594 2.3088
H 1.5053 -0.6112 -1.0211
H -0.6561 -1.8836 0.6906
H -0.9682 -2.2993 -1.7444

Structure: CC(C)COCOCC(F)(F)F